# Reaction enthalpies from bond strengths, calculated (gas phase, 298.15 K, bond dissociation enthalpies in kcal/mol, ±0.5 kcal/mol)

C=C(C)NC(N)=O + ClCl → C=C(CCl)NC(N)=O + Cl
Broken: C-H in C=C(C)NC(N)=O 90.0, Cl-Cl in ClCl 57.8
Formed: C-Cl in C=C(CCl)NC(N)=O 72.1, H-Cl in Cl 103.0
ΔH = 147.8 - 175.1 = -27.3 kcal/mol